## Reaction thermochemistry (computed, isolated molecules, 298.15 K, ±0.02 eV)

reaction: reaction enthalpy (eV)
NCc1[nH]nnc1[N+](=O)[O-] + water, O ⇌ NCc1cnn[nH]1 + nitric acid, O[N+](=O)[O-]: 1.156
methylamine, CN + Cc1cnn[nH]1 ⇌ NCc1cnn[nH]1 + methane, C: -0.218
NC(Cl)c1cnn[nH]1 + hydrogen chloride, Cl ⇌ NCc1cnn[nH]1 + chlorine, ClCl: 1.414
NCc1[nH]nnc1Cl + hydrogen chloride, Cl ⇌ NCc1cnn[nH]1 + chlorine, ClCl: 1.168
NC(Cl)c1cnncn1 + hydrogen chloride, Cl ⇌ NCc1cnncn1 + chlorine, ClCl: 1.433
methylamine, CN + Cc1cnncn1 ⇌ NCc1cnncn1 + methane, C: -0.165
NCc1ncnnc1Cl + hydrogen chloride, Cl ⇌ NCc1cnncn1 + chlorine, ClCl: 1.266
NCc1cnnc(Cl)n1 + hydrogen chloride, Cl ⇌ NCc1cnncn1 + chlorine, ClCl: 1.248
NCc1cnnnc1[N+](=O)[O-] + water, O ⇌ NCc1cnnnc1 + nitric acid, O[N+](=O)[O-]: 1.014
NC(Cl)c1cnnnc1 + hydrogen chloride, Cl ⇌ NCc1cnnnc1 + chlorine, ClCl: 1.407
methylamine, CN + Cc1cnnnc1 ⇌ NCc1cnnnc1 + methane, C: -0.156
NCc1cnnnc1Cl + hydrogen chloride, Cl ⇌ NCc1cnnnc1 + chlorine, ClCl: 1.306
NCc1onnc1Cl + hydrogen chloride, Cl ⇌ NCc1cnno1 + chlorine, ClCl: 1.066
methylamine, CN + Cc1cnno1 ⇌ NCc1cnno1 + methane, C: -0.129
NC(Cl)c1cnno1 + hydrogen chloride, Cl ⇌ NCc1cnno1 + chlorine, ClCl: 1.335
NCc1onnc1[N+](=O)[O-] + water, O ⇌ NCc1cnno1 + nitric acid, O[N+](=O)[O-]: 0.980
NCc1nonc1Cl + hydrogen chloride, Cl ⇌ NCc1cnon1 + chlorine, ClCl: 1.057
NC(Cl)c1cnon1 + hydrogen chloride, Cl ⇌ NCc1cnon1 + chlorine, ClCl: 1.363
NCc1nonc1[N+](=O)[O-] + water, O ⇌ NCc1cnon1 + nitric acid, O[N+](=O)[O-]: 0.835
NCc1cnsc1[N+](=O)[O-] + water, O ⇌ NCc1cnsc1 + nitric acid, O[N+](=O)[O-]: 1.050
NCc1cnsc1Cl + hydrogen chloride, Cl ⇌ NCc1cnsc1 + chlorine, ClCl: 1.121
NC(Cl)c1cnsc1 + hydrogen chloride, Cl ⇌ NCc1cnsc1 + chlorine, ClCl: 1.494
methylamine, CN + Cc1cnsc1 ⇌ NCc1cnsc1 + methane, C: -0.164